Enthalpies of isomers of C7H8BrNO2S2, computed (isolated molecules, 298.15 K, ±0.6 kcal/mol)

isomer                          ΔH relative to the lowest isomer listed (kcal/mol)
CS(=O)(=O)[C@@]1(Br)CCc2cnsc21  7.4
CSc1cc(Br)cc(S(C)(=O)=O)n1      4.4
O=S(=O)(NCS)c1cccc(Br)c1        3.8
O=S(=O)(NCBr)c1cccc(S)c1        0.0